Computed isomers (isolated molecules, 298.15 K, ±0.2 kcal/mol)

**C12H14O2**

| isomer | ΔH relative to the lowest isomer listed (kcal/mol) |
| --- | --- |
| O=C1CC[C@@H](c2ccccc2)C[C@H]1O | 0.0 |
| O=C1CC[C@@H](c2ccccc2)C[C@@H]1O | 4.1 |

**C19H22N2O3**

| isomer | ΔH relative to the lowest isomer listed (kcal/mol) |
| --- | --- |
| O=C(O[C@@]12CCCCCC[C@H]1COC2)c1ccnc2ccncc12 | 0.0 |
| O=C(O[C@@]12CCCCCC[C@@H]1COC2)c1ccnc2ccncc12 | 1.8 |

**C7H14ClN**

| isomer | ΔH relative to the lowest isomer listed (kcal/mol) |
| --- | --- |
| CN(C)[C@@H]1CCC[C@H]1Cl | 0.0 |
| CN(C)[C@@H]1CCC[C@@H]1Cl | 0.5 |

**C6H13N3O**

| isomer | ΔH relative to the lowest isomer listed (kcal/mol) |
| --- | --- |
| C/N=C(\CN)CNC(C)=O | 0.0 |
| C/N=C(/CN)CNC(C)=O | 0.7 |